# Conformers of NC[SiH2]N (computed, isolated molecules, atoms numbered as in the SMILES, hydrogens last, ±0.1 kcal/mol)

conformer: shape, relative energy (kcal/mol)
1: H5-N1-C2-Si3 53°; N1-C2-Si3-N4 -56°; C2-Si3-N4-H11 -74°, 0.00
2: H5-N1-C2-Si3 -179°; N1-C2-Si3-N4 -170°; C2-Si3-N4-H11 -154°, 0.57
3: H5-N1-C2-Si3 177°; N1-C2-Si3-N4 172°; C2-Si3-N4-H11 -68°, 0.75
4: H5-N1-C2-Si3 176°; N1-C2-Si3-N4 175°; C2-Si3-N4-H11 68°, 1.05